**Geometry (calculated, isolated molecules, Å, at the energy minimum)**

c1ccc(NCc2cccc3ccncc23)cc1, C16H14N2:

32
c1ccc(NCc2cccc3ccncc23)cc1
H -0.490 -1.138 -0.944
H -1.757 0.648 3.981
C -1.571 1.266 1.943
H -2.537 1.751 1.915
H 2.852 -0.628 1.183
H 1.658 -0.380 -0.674
C 1.864 -1.215 4.222
C -0.140 0.374 -2.441
C -1.261 -0.004 -4.552
H 1.234 1.823 -2.179
H 2.270 -1.717 5.089
N 2.658 -1.213 3.120
H -1.929 -2.504 -2.379
H 0.039 -0.657 5.173
C -1.514 -1.586 -2.772
C 1.321 0.645 -0.480
C 0.462 0.657 0.767
H -1.124 1.742 -0.123
H -0.020 1.694 -4.133
C -1.144 0.655 3.090
H -2.450 -1.793 -4.694
C -0.688 -0.817 -1.957
C 0.930 0.023 1.956
C -0.438 0.771 -3.750
C 0.628 -0.628 4.267
N 0.662 1.191 -1.646
H -1.475 0.321 -5.561
C -1.807 -1.191 -4.069
C 2.195 -0.616 2.045
H 2.217 1.241 -0.295
C 0.122 0.020 3.118
C -0.768 1.265 0.779

Rotational constants (GHz): 0.999, 0.219, 0.209

c1ccc(NCc2cccnc2)cc1, C12H12N2:

26
c1ccc(NCc2cccnc2)cc1
H 2.205 1.719 -2.919
H 4.351 0.597 -2.369
N 3.829 0.137 -0.435
H -3.335 1.013 0.812
C 1.643 0.846 0.297
C 2.367 1.309 -1.933
C -3.026 -2.194 -0.255
H 0.762 0.034 2.064
H 0.892 1.787 2.053
C -1.643 -2.296 -0.201
N -0.719 1.090 0.988
C -2.859 0.082 0.529
C -3.628 -0.993 0.115
C 3.567 0.679 -1.627
C -0.860 -1.224 0.218
H 0.215 -1.326 0.239
H -4.704 -0.894 0.083
H 3.100 -0.232 1.450
C 1.386 1.393 -0.954
H -1.157 -3.219 -0.485
C -1.464 -0.020 0.589
H 0.430 1.858 -1.147
C 0.648 0.923 1.432
H -1.249 1.740 1.541
H -3.626 -3.032 -0.576
C 2.874 0.225 0.492

Rotational constants (GHz): 1.625, 0.373, 0.352

c1ccc(NCc2ccn[nH]2)cc1, C10H11N3:

24
c1ccc(NCc2ccn[nH]2)cc1
H 3.656 0.277 1.075
H -2.564 1.230 -1.758
N -0.240 1.401 -0.549
H -3.778 -0.830 -2.334
C -0.335 -1.044 -0.598
C 2.413 0.234 2.938
C 1.199 1.401 -0.346
H -0.554 2.176 -1.108
C -2.816 -0.898 -1.845
H 1.716 0.766 -1.074
N 1.155 0.559 3.216
H -0.595 -3.163 -0.678
C -0.883 0.204 -0.897
N 0.666 0.999 2.044
H 3.046 -0.151 3.718
C 2.724 0.454 1.581
H -0.299 1.265 1.959
C 1.560 0.951 1.035
H 1.548 2.422 -0.497
H 0.620 -1.118 -0.097
C -1.032 -2.204 -0.922
C -2.133 0.264 -1.525
H -2.804 -3.049 -1.793
C -2.271 -2.144 -1.545

Rotational constants (GHz): 1.898, 0.459, 0.421

c1ccc(NCc2nnc[nH]2)cc1, C9H10N4:

23
c1ccc(NCc2nnc[nH]2)cc1
H -1.150 2.841 0.523
H -0.958 -0.788 -2.025
C 1.004 0.444 -0.526
C -0.407 -3.258 1.358
H -0.245 -3.602 2.363
H -1.241 -1.303 1.656
C 2.193 2.463 0.081
C -0.211 1.050 -0.204
C 0.979 3.067 0.401
H 3.119 3.007 0.188
H -2.552 -1.034 -1.315
H 3.126 0.670 -0.635
N -0.457 -3.110 -0.800
C -0.967 -2.013 -0.308
C -1.504 -0.852 -1.080
C 2.194 1.154 -0.380
H 0.957 4.086 0.758
C -0.210 2.369 0.265
N -0.963 -2.054 1.049
N -0.102 -3.914 0.272
N -1.434 0.365 -0.292
H -2.207 0.986 -0.462
H 1.037 -0.574 -0.887

Rotational constants (GHz): 1.877, 0.470, 0.430

c1ccc(NCc2nncc3c2CCC3)cc1, C14H15N3:

32
c1ccc(NCc2nncc3c2CCC3)cc1
C -1.984 -2.718 1.837
H 4.146 -0.234 0.795
H -4.308 -2.707 -0.180
C -2.675 -1.911 0.937
H 1.356 2.100 -1.478
H 5.909 1.410 0.309
C -4.251 -0.519 -0.166
H -0.000 0.158 -1.264
C -1.956 -0.957 0.253
C 2.622 0.813 -0.299
H 0.010 1.140 0.192
N -0.677 -2.594 2.049
H -5.000 -0.514 -0.955
C -2.838 -0.179 -0.684
C 3.353 2.865 -1.353
H 3.120 3.731 -1.959
C -0.585 -0.875 0.496
H 5.413 3.410 -1.079
C 3.924 0.638 0.194
H 1.842 -0.757 0.751
H -4.543 0.223 0.577
C 2.347 1.941 -1.078
C 4.914 1.565 -0.085
H -2.472 -3.488 2.420
N 0.015 -1.675 1.374
H -4.808 -2.016 1.357
H -2.690 -0.532 -1.708
C 4.638 2.689 -0.863
C -4.121 -1.893 0.523
N 1.665 -0.150 -0.035
H -2.633 0.891 -0.677
C 0.271 0.146 -0.203

Rotational constants (GHz): 1.304, 0.206, 0.180

c1ccc(NCn2ccnc2)cc1, C10H11N3:

24
c1ccc(NCn2ccnc2)cc1
C -1.458 1.287 -2.584
C 1.827 1.343 1.977
C 2.771 -0.467 0.721
H -1.109 2.072 -3.231
H 3.627 -0.967 0.288
H 1.410 -1.984 0.070
N -1.618 -0.409 -1.215
N -0.888 -0.993 1.036
C 2.939 0.726 1.415
C -2.855 0.053 -1.553
H -0.583 -2.123 -0.673
C -1.333 -1.460 -0.252
H 1.938 2.271 2.520
H 0.350 0.250 -1.767
C -0.710 0.389 -1.874
C 0.392 -0.412 1.135
H -1.587 -0.406 1.469
C 0.564 0.784 1.832
N -2.801 1.070 -2.379
H -2.252 -2.027 -0.122
C 1.513 -1.041 0.587
H 3.919 1.166 1.518
H -0.301 1.281 2.255
H -3.753 -0.405 -1.173

Rotational constants (GHz): 1.732, 0.486, 0.453